Calculated conformers of N#Cc1ccc(/C=C/C=C/C=C\CCl)cc1 (gas phase, atoms numbered as in the SMILES, hydrogens last, ±0.1 kcal/mol):

conformer,shape,relative energy (kcal/mol)
1,C5-C6-C7-C8 -176°; C7-C8-C9-C10 -180°; C9-C10-C11-C12 -179°; C11-C12-C13-Cl14 -110°,0.00
2,C5-C6-C7-C8 2°; C7-C8-C9-C10 -180°; C9-C10-C11-C12 -38°; C11-C12-C13-Cl14 100°,1.99
3,C5-C6-C7-C8 172°; C7-C8-C9-C10 180°; C9-C10-C11-C12 38°; C11-C12-C13-Cl14 136°,3.06
4,C5-C6-C7-C8 12°; C7-C8-C9-C10 26°; C9-C10-C11-C12 -179°; C11-C12-C13-Cl14 -108°,3.21
5,C5-C6-C7-C8 -176°; C7-C8-C9-C10 -4°; C9-C10-C11-C12 180°; C11-C12-C13-Cl14 112°,3.52